## Enthalpies of isomers (calculated, gas phase, 298.15 K, from a machine-learned potential, ±1.2 kJ/mol)

### C4H10N2O

isomer: enthalpy above the lowest of these (kJ/mol)
COC1CNNC1: 98
CO[C@@H]1CNCN1: 4
CN[C@@H]1COCN1: 0

### C11H20N2O

C=C[C@@H]1CCCC[C@@](CN)(C(N)=O)C1: 3
C=C[C@@H]1CCCC[C@](CN)(C(N)=O)C1: 0